# Calculated isomers (isolated molecules, 298.15 K)

## C6H12BrNO (±0.018 eV)

isomer: ΔH relative to the lowest isomer listed (eV)
CCCN(C)C(=O)CBr: 0.486
CC(C)CC(=O)NCBr: 0.000

## C9H20N4O2S (±0.011 eV)

NS(=O)(=O)[C@H]1NCN[C@@H]2CNCCCC[C@H]21: 0.154
NS(=O)(=O)[C@H]1NCN[C@@H]2CNCCCC[C@@H]21: 0.040
NS(=O)(=O)[C@H]1NCN[C@H]2CNCCCC[C@H]12: 0.031
NS(=O)(=O)[C@H]1NCN[C@H]2CNCCCC[C@@H]12: 0.000

## C2H5N5 (±0.014 eV)

NCn1cnnn1: 0.769
NNc1nnc[nH]1: 0.758
CNc1nn[nH]n1: 0.656
NCc1nn[nH]n1: 0.643
NCn1ncnn1: 0.610
Cn1nnnc1N: 0.529
NNc1nc[nH]n1: 0.466
Nc1n[nH]nc1N: 0.000

## C7H14O3 (±0.009 eV)

CCO[C@H]1CC[C@@H](O)OC1: 0.063
CCO[C@H]1CC[C@H](O)OC1: 0.000

## C7H11NO2 (±0.009 eV)

C=CC[C@H](O)[C@H](O)CC#N: 0.050
C=CC[C@H](O)[C@@H](O)CC#N: 0.000

## C10H8F3NO (±0.011 eV)

O=C1N[C@H](C(F)(F)F)[C@@H]1c1ccccc1: 0.086
O=C1N[C@H](C(F)(F)F)[C@H]1c1ccccc1: 0.000

## C16H32BN3O3Si (±0.015 eV)

C[C@H]([C@@H]1CCC[C@@](COc2c[nH]nn2)(B(O)O)CCC1)[Si](C)(C)C: 0.048
C[C@H]([C@@H]1CCC[C@](COc2c[nH]nn2)(B(O)O)CCC1)[Si](C)(C)C: 0.000

## C9H11NO4 (±0.03 eV)

O=[N+]([O-])OC[C@H](O)Cc1ccccc1: 3.802
COc1ccc(COC[N+](=O)[O-])cc1: 3.467
CC(=O)C[C@H](Nc1ccco1)C(=O)O: 0.122
COc1ccc(N[C@H](O)C(=O)O)cc1: 0.000